Interaction energies, calculated (isolated molecules, molecules kept rigid in the shapes that they have in contact, zero with the same shapes far apart, ±0.004 eV)

CS/C=C/CS and C, S···C

| distance (Å) | energy (eV) |
| --- | --- |
| 3.70 | -0.055 |
| 3.90 | -0.079 |
| 4.10 | -0.085 |
| 4.30 | -0.082 |
| 4.50 | -0.075 |
| 4.80 | -0.062 |
| 5.10 | -0.050 |
| 5.60 | -0.034 |
| 6.10 | -0.023 |
| 7.10 | -0.010 |
| 8.10 | -0.004 |
| 10.10 | -0.001 |

CCC(Cl)CC and CO, Cl···H

| distance (Å) | energy (eV) |
| --- | --- |
| 2.02 | -0.095 |
| 2.22 | -0.181 |
| 2.42 | -0.200 |
| 2.62 | -0.190 |
| 2.82 | -0.167 |
| 3.12 | -0.131 |
| 3.42 | -0.099 |
| 3.92 | -0.061 |
| 4.42 | -0.038 |
| 5.42 | -0.017 |
| 6.42 | -0.009 |
| 8.42 | -0.003 |

C/C(O)=C/CN and CNC, H···N

| distance (Å) | energy (eV) |
| --- | --- |
| 1.50 | -0.169 |
| 1.70 | -0.390 |
| 1.90 | -0.439 |
| 2.10 | -0.413 |
| 2.30 | -0.360 |
| 2.60 | -0.275 |
| 2.90 | -0.203 |
| 3.40 | -0.121 |
| 3.90 | -0.074 |
| 4.90 | -0.032 |
| 5.90 | -0.016 |
| 7.90 | -0.006 |

Cl and Oc1ccccn1, H···N

| distance (Å) | energy (eV) |
| --- | --- |
| 1.24 | -0.131 |
| 1.44 | -0.429 |
| 1.64 | -0.490 |
| 1.84 | -0.457 |
| 2.04 | -0.392 |
| 2.34 | -0.287 |
| 2.64 | -0.199 |
| 3.14 | -0.103 |
| 3.64 | -0.053 |
| 4.64 | -0.016 |
| 5.64 | -0.006 |
| 7.64 | -0.001 |

CF and O=S=O, F···S

| distance (Å) | energy (eV) |
| --- | --- |
| 2.44 | -0.059 |
| 2.64 | -0.143 |
| 2.84 | -0.162 |
| 3.04 | -0.152 |
| 3.24 | -0.132 |
| 3.54 | -0.100 |
| 3.84 | -0.074 |
| 4.34 | -0.045 |
| 4.84 | -0.029 |
| 5.84 | -0.014 |
| 6.84 | -0.008 |
| 8.84 | -0.003 |

C[NH3+] and c1ccc2[nH]ccc2c1, H···C

| distance (Å) | energy (eV) |
| --- | --- |
| 1.87 | -0.743 |
| 2.07 | -0.997 |
| 2.27 | -1.058 |
| 2.47 | -1.021 |
| 2.67 | -0.941 |
| 2.97 | -0.800 |
| 3.27 | -0.668 |
| 3.77 | -0.495 |
| 4.27 | -0.374 |
| 5.27 | -0.227 |
| 6.27 | -0.145 |
| 8.27 | -0.073 |